**Computed conformers (gas phase, atoms numbered as in the SMILES, hydrogens last, ±0.1 kcal/mol)**

CC#C[C@@H](CC)C(=O)O

conformer,shape,relative energy (kcal/mol)
1,C3-C4-C5-C6 -62°; C3-C4-C7-O8 -105°; C4-C7-O9-H19 -178°,0.00
2,C3-C4-C5-C6 -179°; C3-C4-C7-O8 117°; C4-C7-O9-H19 180°,0.21
3,C3-C4-C5-C6 64°; C3-C4-C7-O8 -10°; C4-C7-O9-H19 179°,0.30
4,C3-C4-C5-C6 -61°; C3-C4-C7-O8 -26°; C4-C7-O9-H19 177°,0.34
5,C3-C4-C5-C6 58°; C3-C4-C7-O8 -144°; C4-C7-O9-H19 177°,0.39

19
CC#C[C@@H](CC)C(=O)O conformer 1, 0.00 kcal/mol
C -1.99 2.59 0.51
C -1.09 1.51 0.10
C -0.34 0.63 -0.23
C 0.53 -0.48 -0.62
C 0.90 -1.38 0.57
C 1.67 -0.62 1.64
C -0.15 -1.29 -1.71
O -0.68 -2.36 -1.56
O -0.10 -0.65 -2.89
H -2.04 2.67 1.59
H -2.99 2.41 0.13
H -1.65 3.55 0.11
H 1.45 -0.07 -1.05
H -0.02 -1.79 0.98
H 1.48 -2.22 0.20
H 1.91 -1.27 2.48
H 1.09 0.22 2.02
H 2.61 -0.23 1.24
H -0.58 -1.21 -3.52

19
CC#C[C@@H](CC)C(=O)O conformer 2, 0.21 kcal/mol
C -2.08 2.66 -1.54
C -1.34 1.49 -1.08
C -0.74 0.52 -0.69
C 0.01 -0.65 -0.22
C 1.47 -0.29 0.09
C 2.28 -1.49 0.56
C -0.67 -1.26 0.99
O -1.13 -2.37 1.03
O -0.68 -0.42 2.04
H -1.39 3.44 -1.88
H -2.69 3.07 -0.74
H -2.73 2.40 -2.38
H -0.01 -1.42 -0.99
H 1.90 0.13 -0.81
H 1.48 0.49 0.85
H 3.31 -1.21 0.75
H 2.27 -2.28 -0.20
H 1.87 -1.92 1.48
H -1.13 -0.89 2.75

19
CC#C[C@@H](CC)C(=O)O conformer 3, 0.30 kcal/mol
C 0.77 -2.84 -1.85
C 0.27 -1.84 -0.90
C -0.16 -1.02 -0.13
C -0.64 -0.02 0.81
C 0.51 0.85 1.36
C 1.18 1.69 0.29
C -1.71 0.86 0.19
O -2.03 0.90 -0.96
O -2.27 1.65 1.13
H 0.87 -3.81 -1.37
H 1.75 -2.55 -2.23
H 0.09 -2.93 -2.69
H -1.11 -0.52 1.66
H 0.10 1.50 2.14
H 1.23 0.18 1.83
H 2.00 2.27 0.71
H 0.48 2.38 -0.17
H 1.58 1.05 -0.50
H -2.92 2.20 0.67

19
CC#C[C@@H](CC)C(=O)O conformer 4, 0.34 kcal/mol
C -1.49 -2.89 -1.04
C -0.93 -1.70 -0.40
C -0.49 -0.72 0.14
C 0.08 0.48 0.75
C 0.94 1.29 -0.24
C 2.12 0.49 -0.76
C -1.00 1.38 1.30
O -2.14 1.45 0.93
O -0.50 2.18 2.28
H -0.91 -3.16 -1.92
H -2.52 -2.70 -1.35
H -1.49 -3.73 -0.36
H 0.72 0.19 1.59
H 0.30 1.60 -1.07
H 1.28 2.19 0.27
H 2.77 0.19 0.06
H 1.79 -0.41 -1.27
H 2.71 1.09 -1.45
H -1.23 2.76 2.54

C[S@@](=O)C1CCCCC1

conformer,shape,relative energy (kcal/mol)
1,C1-S2-C4-C5 -165°; S2 on C4 equatorial,0.00
2,C1-S2-C4-C5 70°; S2 on C4 equatorial,0.68
3,C1-S2-C4-C5 -171°,4.83
4,C1-S2-C4-C5 -72°,5.66
5,C1-S2-C4-C5 170°,6.24

O=CCCC(=O)c1ccncc1

conformer,shape,relative energy (kcal/mol)
1,O1-C2-C3-C4 -11°; C2-C3-C4-C5 -70°; C3-C4-C5-O6 -8°; C4-C5-C7-C8 1°,0.00
2,O1-C2-C3-C4 1°; C2-C3-C4-C5 180°; C3-C4-C5-O6 0°; C4-C5-C7-C8 0°,0.39
3,O1-C2-C3-C4 1°; C2-C3-C4-C5 68°; C3-C4-C5-O6 35°; C4-C5-C7-C8 -151°,0.71

O=C(c1ccccc1)[C@@H]1CC[C@@H](F)[C@@H]1[C@@H](O)C1CCCCC1

conformer,shape,relative energy (kcal/mol)
1,O1-C2-C3-C4 -174°; O1-C2-C9-C10 85°; C12-C14-C15-O16 69°; C14-C15-O16-H36 -38°; C14-C15-C17-C18 -59°; C15 on C17 equatorial,0.00
2,O1-C2-C3-C4 9°; O1-C2-C9-C10 89°; C12-C14-C15-O16 -39°; C14-C15-O16-H36 -63°; C14-C15-C17-C18 -169°; C15 on C17 equatorial; hydrogen bond O16-H···O1 1.82 Å,0.41
3,O1-C2-C3-C4 -170°; O1-C2-C9-C10 87°; C12-C14-C15-O16 63°; C14-C15-O16-H36 -33°; C14-C15-C17-C18 80°; C15 on C17 equatorial,1.03
4,O1-C2-C3-C4 -170°; O1-C2-C9-C10 87°; C12-C14-C15-O16 55°; C14-C15-O16-H36 -172°; C14-C15-C17-C18 79°; C15 on C17 equatorial,2.82
5,O1-C2-C3-C4 20°; O1-C2-C9-C10 48°; C12-C14-C15-O16 21°; C14-C15-O16-H36 43°; C14-C15-C17-C18 60°; C15 on C17 equatorial,4.47